# Conformers (computed, isolated molecules, atoms numbered as in the SMILES, hydrogens last, ±0.1 kcal/mol)

## CCO[C@@H]1C[C@H]2C[C@@H](S(N)(=O)=O)CC[C@]21C(C)C

conformer: shape | energy above the lowest (kcal/mol)
1: C1-C2-O3-C4 -178°; C2-O3-C4-C5 -158°; C7-C8-S9-N10 -63°; C8-S9-N10-H31 -118°; C14-C15-C16-C17 -71° | 0.00
2: C1-C2-O3-C4 -178°; C2-O3-C4-C5 -159°; C7-C8-S9-N10 62°; C8-S9-N10-H31 118°; C14-C15-C16-C17 -71° | 0.05
3: C1-C2-O3-C4 178°; C2-O3-C4-C5 -79°; C7-C8-S9-N10 -60°; C8-S9-N10-H31 -113°; C14-C15-C16-C17 -70° | 0.77
4: C1-C2-O3-C4 -177°; C2-O3-C4-C5 -70°; C7-C8-S9-N10 -177°; C8-S9-N10-H31 117°; C14-C15-C16-C17 55° | 1.00
5: C1-C2-O3-C4 -180°; C2-O3-C4-C5 -71°; C7-C8-S9-N10 -58°; C8-S9-N10-H31 116°; C14-C15-C16-C17 -64° | 1.98

## CC(C)(C)C/C=C/c1cccc(Br)c1

1: C1-C2-C5-C6 180°; C2-C5-C6-C7 -114°; C6-C7-C8-C9 169° | 0.00
2: C1-C2-C5-C6 179°; C2-C5-C6-C7 113°; C6-C7-C8-C9 10° | 0.07
3: C1-C2-C5-C6 -176°; C2-C5-C6-C7 -113°; C6-C7-C8-C9 14° | 0.07
4: C1-C2-C5-C6 -66°; C2-C5-C6-C7 4°; C6-C7-C8-C9 -163° | 3.95

## CC(C)(C)C/C=C\c1cccc(Br)c1

1: C1-C2-C5-C6 176°; C2-C5-C6-C7 104°; C6-C7-C8-C9 -126° | 0.00
2: C1-C2-C5-C6 -60°; C2-C5-C6-C7 -115°; C6-C7-C8-C9 -50° | 0.04
3: C1-C2-C5-C6 -63°; C2-C5-C6-C7 -130°; C6-C7-C8-C9 -43° | 0.04
4: C1-C2-C5-C6 177°; C2-C5-C6-C7 107°; C6-C7-C8-C9 54° | 0.05

## O=C(O)CCO[SiH2]C(=O)O

1: O1-C2-O3-H11 0°; O1-C2-C4-C5 12°; C2-C4-C5-O6 67°; C4-C5-O6-Si7 -156°; C5-O6-Si7-C8 69°; hydrogen bond O10-H···O1 1.83 Å | 0.00
2: O1-C2-O3-H11 0°; O1-C2-C4-C5 -19°; C2-C4-C5-O6 -68°; C4-C5-O6-Si7 142°; C5-O6-Si7-C8 71° | 1.37
3: O1-C2-O3-H11 174°; O1-C2-C4-C5 -78°; C2-C4-C5-O6 -62°; C4-C5-O6-Si7 -89°; C5-O6-Si7-C8 86°; hydrogen bond O3-H···O9 1.85 Å | 1.67
4: O1-C2-O3-H11 0°; O1-C2-C4-C5 -136°; C2-C4-C5-O6 60°; C4-C5-O6-Si7 -162°; C5-O6-Si7-C8 -64° | 1.99
5: O1-C2-O3-H11 -1°; O1-C2-C4-C5 132°; C2-C4-C5-O6 -59°; C4-C5-O6-Si7 -172°; C5-O6-Si7-C8 -62° | 2.50

## C=C(C#CC)CO/C=C/C=O

1: C1-C2-C6-O7 0°; C2-C6-O7-C8 -180°; C6-O7-C8-C9 0°; C8-C9-C10-O11 180° | 0.00
2: C1-C2-C6-O7 7°; C2-C6-O7-C8 81°; C6-O7-C8-C9 -5°; C8-C9-C10-O11 -180° | 0.27
3: C1-C2-C6-O7 117°; C2-C6-O7-C8 178°; C6-O7-C8-C9 1°; C8-C9-C10-O11 180° | 0.69
4: C1-C2-C6-O7 117°; C2-C6-O7-C8 177°; C6-O7-C8-C9 1°; C8-C9-C10-O11 -179° | 0.70
5: C1-C2-C6-O7 -134°; C2-C6-O7-C8 74°; C6-O7-C8-C9 1°; C8-C9-C10-O11 -179° | 0.91

## C=C(C#CC)CO/C=C\C=O

1: C1-C2-C6-O7 -3°; C2-C6-O7-C8 -79°; C6-O7-C8-C9 175°; C8-C9-C10-O11 -180° | 0.00
2: C1-C2-C6-O7 126°; C2-C6-O7-C8 -69°; C6-O7-C8-C9 165°; C8-C9-C10-O11 179° | 0.65
3: C1-C2-C6-O7 119°; C2-C6-O7-C8 90°; C6-O7-C8-C9 -172°; C8-C9-C10-O11 -179° | 0.67
4: C1-C2-C6-O7 2°; C2-C6-O7-C8 -177°; C6-O7-C8-C9 -175°; C8-C9-C10-O11 -180° | 0.99